Geometry of CS[C@]1([C@H](N)C#N)CCC[C@@H](C(C)(C)CNO)C[C@H]1CO, C15H29N3O2S (calculated, isolated molecules, Å, at the energy minimum):

Rotational constants (GHz): 0.570, 0.150, 0.137

50
CS[C@]1([C@H](N)C#N)CCC[C@@H](C(C)(C)CNO)C[C@H]1CO C15H29N3O2S
H 0.590 2.690 1.419
H 0.908 -2.342 -0.639
H 2.305 -0.887 3.108
C 1.483 2.196 1.799
H 0.914 -1.185 -3.041
H 2.380 -1.837 -1.420
H 2.587 -1.139 0.795
C 0.672 -0.740 -2.073
C 0.708 -0.138 1.127
H -0.180 -0.124 3.742
C 1.457 -1.459 -0.976
C -2.768 -0.277 -0.235
H -1.111 -1.513 0.031
N -1.063 1.628 -2.615
H -1.667 1.937 -1.861
H 3.270 0.299 2.236
H -3.374 -0.965 -0.824
O 2.096 0.248 5.273
N 2.912 0.747 4.193
H -1.100 1.036 0.976
O -3.094 1.077 -0.558
C 0.052 0.863 3.342
H -0.857 1.289 2.919
C -2.860 0.097 -3.223
H 1.866 2.817 2.611
C 1.166 0.784 2.296
H 0.308 -1.042 1.607
H 2.726 1.745 4.203
H 2.753 -0.156 5.843
H -1.881 -1.975 -4.656
C -0.857 -0.762 -1.927
C 2.437 0.182 2.931
H -1.483 -3.656 -4.298
C 1.854 -0.581 0.213
H -3.911 1.071 -1.060
H 0.347 1.491 4.181
H -1.221 2.232 -3.411
H 2.232 2.189 1.006
H 0.993 0.302 -2.131
N -3.993 0.064 -3.455
S -1.500 -2.440 -2.302
C -0.431 0.491 0.312
C -1.283 -0.544 -0.451
H -2.988 -0.445 0.822
H 2.370 0.303 -0.175
H -0.914 0.022 -3.901
H -0.187 -2.459 -4.343
H -0.026 1.231 -0.376
C -1.411 0.257 -2.957
C -1.229 -2.622 -4.074